Bond lengths and angles of OCC[C@H]1[C@@H](OC(F)(F)F)CC[C@H]1SCc1nccnn1 (computed, isolated molecules, atoms numbered as in the SMILES, hydrogens last)

bond,length (Å)
O1-C2,1.426
C2-C3,1.513
C3-C4,1.520
C4-C5,1.531
C5-O6,1.452
O6-C7,1.331
C7-F8,1.342
C7-F9,1.342
C7-F10,1.321
C5-C11,1.539
C11-C12,1.537
C12-C13,1.529
C13-S14,1.822
S14-C15,1.815
C15-C16,1.492
C16:N17,1.342
N17:C18,1.324
C18:C19,1.391
C19:N20,1.329
N20:N21,1.327
C13-C4,1.534
N21:C16,1.338

angle,value (degrees)
O1-C2-C3,108.2
C2-C3-C4,112.1
C3-C4-C5,115.5
C3-C4-C13,117.7
C5-C4-C13,104.7
C4-C5-O6,108.5
C4-C5-C11,105.8
O6-C5-C11,110.5
C5-O6-C7,115.3
O6-C7-F8,112.7
O6-C7-F9,112.9
O6-C7-F10,108.7
F8-C7-F9,106.1
F8-C7-F10,108.0